Conformers (computed, gas phase, atoms numbered as in the SMILES, hydrogens last, ±0.004 eV)

Clc1noc(/N=C/[C@@H]2CCC[C@@H](Oc3ccccc3)C2)n1

conformer,shape,energy above the lowest (eV)
1,O4-C5-N6-C7 -165°; N6-C7-C8-C9 119°; C11-C12-O13-C14 -164°; C12-O13-C14-C15 6°; C7 on C8 equatorial; O13 on C12 axial,0.000
2,O4-C5-N6-C7 -164°; N6-C7-C8-C9 -122°; C11-C12-O13-C14 -165°; C12-O13-C14-C15 -173°; C7 on C8 equatorial; O13 on C12 axial,0.035
3,O4-C5-N6-C7 160°; N6-C7-C8-C9 -120°; C11-C12-O13-C14 -165°; C12-O13-C14-C15 8°; C7 on C8 equatorial; O13 on C12 axial,0.036
4,O4-C5-N6-C7 -35°; N6-C7-C8-C9 118°; C11-C12-O13-C14 -165°; C12-O13-C14-C15 6°; C7 on C8 equatorial; O13 on C12 axial,0.071
5,O4-C5-N6-C7 30°; N6-C7-C8-C9 117°; C11-C12-O13-C14 -73°; C12-O13-C14-C15 172°; C7 on C8 equatorial; O13 on C12 axial,0.073

Clc1noc(/N=C\[C@@H]2CCC[C@@H](Oc3ccccc3)C2)n1

conformer,shape,energy above the lowest (eV)
1,O4-C5-N6-C7 133°; N6-C7-C8-C9 -142°; C11-C12-O13-C14 -159°; C12-O13-C14-C15 -2°; C7 on C8 equatorial; O13 on C12 axial,0.000
2,O4-C5-N6-C7 -112°; N6-C7-C8-C9 37°; C11-C12-O13-C14 -166°; C12-O13-C14-C15 8°; C7 on C8 equatorial; O13 on C12 axial,0.128
3,O4-C5-N6-C7 111°; N6-C7-C8-C9 89°; C11-C12-O13-C14 -165°; C12-O13-C14-C15 8°; C7 on C8 equatorial; O13 on C12 axial,0.133
4,O4-C5-N6-C7 111°; N6-C7-C8-C9 88°; C11-C12-O13-C14 -74°; C12-O13-C14-C15 173°; C7 on C8 equatorial; O13 on C12 axial,0.140

Clc1noc(/N=C\[C@@H]2CCC[C@H](Oc3ccccc3)C2)n1

conformer,shape,energy above the lowest (eV)
1,O4-C5-N6-C7 142°; N6-C7-C8-C9 -138°; C11-C12-O13-C14 77°; C12-O13-C14-C15 -176°; C7 on C8 equatorial; O13 on C12 equatorial,0.000
2,O4-C5-N6-C7 -87°; N6-C7-C8-C9 113°; C11-C12-O13-C14 78°; C12-O13-C14-C15 -177°; C7 on C8 equatorial; O13 on C12 equatorial,0.127
3,O4-C5-N6-C7 145°; N6-C7-C8-C9 -147°; C11-C12-O13-C14 167°; C12-O13-C14-C15 172°,0.210
4,O4-C5-N6-C7 142°; N6-C7-C8-C9 -145°; C11-C12-O13-C14 166°; C12-O13-C14-C15 173°,0.210
5,O4-C5-N6-C7 144°; N6-C7-C8-C9 -141°; C11-C12-O13-C14 163°; C12-O13-C14-C15 -178°,0.222

Clc1sccc1CNCCCc1ccc2[nH]cnc2c1

conformer,shape,energy above the lowest (eV)
1,C5-C6-C7-N8 -72°; C6-C7-N8-C9 -75°; C7-N8-C9-C10 174°; N8-C9-C10-C11 -64°; C9-C10-C11-C12 -58°,0.000
2,C5-C6-C7-N8 77°; C6-C7-N8-C9 66°; C7-N8-C9-C10 -174°; N8-C9-C10-C11 63°; C9-C10-C11-C12 50°,0.018
3,C5-C6-C7-N8 47°; C6-C7-N8-C9 59°; C7-N8-C9-C10 59°; N8-C9-C10-C11 -171°; C9-C10-C11-C12 65°,0.052
4,C5-C6-C7-N8 99°; C6-C7-N8-C9 -76°; C7-N8-C9-C10 179°; N8-C9-C10-C11 -62°; C9-C10-C11-C12 -59°,0.059
5,C5-C6-C7-N8 58°; C6-C7-N8-C9 81°; C7-N8-C9-C10 -86°; N8-C9-C10-C11 -62°; C9-C10-C11-C12 176°,0.115

Clc1scnc1/C=C/c1nccs1

conformer,shape,energy above the lowest (eV)
1,N5-C6-C7-C8 0°; C7-C8-C9-N10 0°,0.000
2,N5-C6-C7-C8 -180°; C7-C8-C9-N10 -179°,0.105
3,N5-C6-C7-C8 180°; C7-C8-C9-N10 0°,0.114

18
Clc1scnc1/C=C/c1nccs1 conformer 1, 0.000 eV
Cl -3.1464 1.9888 1.3988
C -1.7195 1.5723 2.2340
S -1.4896 2.0016 3.8804
C 0.0535 1.2362 3.8083
N 0.3711 0.7089 2.6680
C -0.6370 0.8891 1.7407
C -0.5113 0.3832 0.3898
C 0.5734 -0.2854 -0.0346
C 0.6904 -0.7929 -1.3899
N -0.2144 -0.6651 -2.3277
C 0.2050 -1.2561 -3.4850
C 1.4366 -1.8439 -3.4442
S 2.1094 -1.6515 -1.8866
H 0.6939 1.2123 4.6762
H -1.3332 0.5565 -0.2919
H 1.3966 -0.4605 0.6455
H -0.4366 -1.2324 -4.3513
H 1.9580 -2.3609 -4.2304

18
Clc1scnc1/C=C/c1nccs1 conformer 2, 0.105 eV
Cl -0.1784 -3.4204 0.4535
C 0.4582 -2.7806 -0.9935
S 1.0111 -3.8432 -2.2226
C 1.4187 -2.4669 -3.1684
N 1.1672 -1.3181 -2.6226
C 0.6115 -1.4656 -1.3639
C 0.2863 -0.2417 -0.6526
C -0.2520 -0.1138 0.5719
C -0.5376 1.1656 1.1956
N -1.0515 1.2595 2.3960
C -1.2210 2.5707 2.7502
C -0.8365 3.4894 1.8204
S -0.2331 2.6941 0.4315
H 1.8545 -2.5796 -4.1488
H 0.5296 0.6464 -1.2252
H -0.5100 -0.9659 1.1821
H -1.6372 2.8071 3.7162
H -0.8796 4.5628 1.8803

18
Clc1scnc1/C=C/c1nccs1 conformer 3, 0.114 eV
Cl 1.1603 -3.3098 -0.0135
C -0.2617 -2.8638 -0.8461
S -1.1450 -4.0564 -1.7077
C -2.2705 -2.8351 -2.1534
N -2.0139 -1.6467 -1.7051
C -0.8572 -1.6284 -0.9448
C -0.4657 -0.3446 -0.3903
C 0.6045 -0.0714 0.3757
C 0.8654 1.2739 0.8622
N 0.1244 2.3260 0.6238
C 0.6472 3.4315 1.2318
C 1.7967 3.2362 1.9419
S 2.2513 1.5926 1.8507
H -3.1260 -3.0704 -2.7671
H -1.1372 0.4660 -0.6423
H 1.3113 -0.8352 0.6628
H 0.1432 4.3790 1.1263
H 2.3729 3.9565 2.4953

Clc1snc2c1CC[C@@H](C#Cc1ccc3nocc3n1)C2

conformer,shape,energy above the lowest (eV)
1,differs in other angles,0.000
2,differs in other angles,0.006